# Heats of reaction, calculated (gas phase, 298.15 K, ±3 kJ/mol)

{"reaction": "NC(Cl)N=C=S + Cl = NCN=C=S + ClCl", "type": "reverse of the chlorination of a saturated carbon", "reaction_enthalpy_kj_per_mol": 126, "gibbs_energy_of_reaction_kj_per_mol": 123, "log10_k": -21.5}
{"reaction": "CSC(=S)CC(C)C = C=C(C)CC(=S)SC + [H][H]", "type": "reverse of the hydrogenation of the C=C bond", "reaction_enthalpy_kj_per_mol": 125, "gibbs_energy_of_reaction_kj_per_mol": 88, "log10_k": -15.4}
{"reaction": "C=C(C)CC(=S)S(C)=O + O = C=C(C)CC(=S)SC + OO", "type": "reverse of the oxidation of the sulfur atom with hydrogen peroxide", "reaction_enthalpy_kj_per_mol": 178, "gibbs_energy_of_reaction_kj_per_mol": 171, "log10_k": -30.0}
{"reaction": "CSC(=S)CC(C)(C)Br = C=C(C)CC(=S)SC + Br", "type": "reverse of the addition of hydrogen bromide to the C=C bond", "reaction_enthalpy_kj_per_mol": 76, "gibbs_energy_of_reaction_kj_per_mol": 28, "log10_k": -4.8}
{"reaction": "CSC(=S)CC(C)CBr = C=C(C)CC(=S)SC + Br", "type": "reverse of the addition of hydrogen bromide to the C=C bond", "reaction_enthalpy_kj_per_mol": 59, "gibbs_energy_of_reaction_kj_per_mol": 12, "log10_k": -2.2}
{"reaction": "C=C(CCl)CC(=S)SC + Cl = C=C(C)CC(=S)SC + ClCl", "type": "reverse of the chlorination of a saturated carbon", "reaction_enthalpy_kj_per_mol": 116, "gibbs_energy_of_reaction_kj_per_mol": 112, "log10_k": -19.6}
{"reaction": "CSC(=S)CC(C)(Br)CBr = C=C(C)CC(=S)SC + BrBr", "type": "reverse of the addition of bromine to the C=C bond", "reaction_enthalpy_kj_per_mol": 114, "gibbs_energy_of_reaction_kj_per_mol": 61, "log10_k": -10.7}
{"reaction": "C=C(C)CC(=S)SCCl + Cl = C=C(C)CC(=S)SC + ClCl", "type": "reverse of the chlorination of a saturated carbon", "reaction_enthalpy_kj_per_mol": 103, "gibbs_energy_of_reaction_kj_per_mol": 100, "log10_k": -17.5}
{"reaction": "CSC(=S)CC(C)CO = C=C(C)CC(=S)SC + O", "type": "reverse of the addition of water to the C=C bond", "reaction_enthalpy_kj_per_mol": 32, "gibbs_energy_of_reaction_kj_per_mol": -15, "log10_k": 2.6}
{"reaction": "N + O=C(O)C1CCSCN1 = NC(=O)C1CCSCN1 + O", "type": "reverse of the hydrolysis of the C(=O)-N bond", "reaction_enthalpy_kj_per_mol": -15, "gibbs_energy_of_reaction_kj_per_mol": -17, "log10_k": 3.0}
{"reaction": "NC(=O)C1(Cl)CCSCN1 + Cl = NC(=O)C1CCSCN1 + ClCl", "type": "reverse of the chlorination of a saturated carbon", "reaction_enthalpy_kj_per_mol": 129, "gibbs_energy_of_reaction_kj_per_mol": 126, "log10_k": -22.0}
{"reaction": "NC(=O)C1NCSCC1Cl + Cl = NC(=O)C1CCSCN1 + ClCl", "type": "reverse of the chlorination of a saturated carbon", "reaction_enthalpy_kj_per_mol": 123, "gibbs_energy_of_reaction_kj_per_mol": 121, "log10_k": -21.2}
{"reaction": "CC1CCSCN1 + NC=O = NC(=O)C1CCSCN1 + C", "type": "reverse of the exchange of groups with methane", "reaction_enthalpy_kj_per_mol": -37, "gibbs_energy_of_reaction_kj_per_mol": -27, "log10_k": 4.7}
{"reaction": "NC(=O)C1CCS(=O)CN1 + O = NC(=O)C1CCSCN1 + OO", "type": "reverse of the oxidation of the sulfur atom with hydrogen peroxide", "reaction_enthalpy_kj_per_mol": 222, "gibbs_energy_of_reaction_kj_per_mol": 216, "log10_k": -37.8}
{"reaction": "COCC(=O)O + NCF = COCC(=O)NCF + O", "type": "reverse of the hydrolysis of the C(=O)-N bond", "reaction_enthalpy_kj_per_mol": -19, "gibbs_energy_of_reaction_kj_per_mol": -15, "log10_k": 2.6}
{"reaction": "CCOC + O=CNCF = COCC(=O)NCF + C", "type": "reverse of the exchange of groups with methane", "reaction_enthalpy_kj_per_mol": -38, "gibbs_energy_of_reaction_kj_per_mol": -30, "log10_k": 5.3}
{"reaction": "COCC(=O)NC(F)Cl + Cl = COCC(=O)NCF + ClCl", "type": "reverse of the chlorination of a saturated carbon", "reaction_enthalpy_kj_per_mol": 122, "gibbs_energy_of_reaction_kj_per_mol": 119, "log10_k": -20.9}
{"reaction": "O=C(COCCl)NCF + Cl = COCC(=O)NCF + ClCl", "type": "reverse of the chlorination of a saturated carbon", "reaction_enthalpy_kj_per_mol": 129, "gibbs_energy_of_reaction_kj_per_mol": 125, "log10_k": -21.9}
{"reaction": "CC(=O)NCF + COC = COCC(=O)NCF + C", "type": "reverse of the exchange of groups with methane", "reaction_enthalpy_kj_per_mol": -23, "gibbs_energy_of_reaction_kj_per_mol": -15, "log10_k": 2.6}
{"reaction": "OCC(Cl)(COC(F)(F)F)C(F)(F)F + Cl = OCC(COC(F)(F)F)C(F)(F)F + ClCl", "type": "reverse of the chlorination of a saturated carbon", "reaction_enthalpy_kj_per_mol": 107, "gibbs_energy_of_reaction_kj_per_mol": 102, "log10_k": -17.9}
{"reaction": "CC(CO)COC(F)(F)F + FC(F)F = OCC(COC(F)(F)F)C(F)(F)F + C", "type": "reverse of the exchange of groups with methane", "reaction_enthalpy_kj_per_mol": -23, "gibbs_energy_of_reaction_kj_per_mol": -14, "log10_k": 2.4}
{"reaction": "O=CC(COC(F)(F)F)C(F)(F)F + [H][H] = OCC(COC(F)(F)F)C(F)(F)F", "type": "reverse of the loss of hydrogen from the alcohol", "reaction_enthalpy_kj_per_mol": -89, "gibbs_energy_of_reaction_kj_per_mol": -51, "log10_k": 9.0}
{"reaction": "CCOC(F)(F)F + OCCC(F)(F)F = OCC(COC(F)(F)F)C(F)(F)F + C", "type": "reverse of the exchange of groups with methane", "reaction_enthalpy_kj_per_mol": -2, "gibbs_energy_of_reaction_kj_per_mol": 11, "log10_k": -1.9}
{"reaction": "C=C(COC(F)(F)F)C(F)(F)F + O = OCC(COC(F)(F)F)C(F)(F)F", "type": "reverse of the loss of water", "reaction_enthalpy_kj_per_mol": -44, "gibbs_energy_of_reaction_kj_per_mol": 4, "log10_k": -0.8}
{"reaction": "OC(Cl)C(COC(F)(F)F)C(F)(F)F + Cl = OCC(COC(F)(F)F)C(F)(F)F + ClCl", "type": "reverse of the chlorination of a saturated carbon", "reaction_enthalpy_kj_per_mol": 129, "gibbs_energy_of_reaction_kj_per_mol": 124, "log10_k": -21.7}
{"reaction": "C=C + C=CSC(C)Br = C=CSC(Br)C=C + C", "type": "reverse of the exchange of groups with methane", "reaction_enthalpy_kj_per_mol": -15, "gibbs_energy_of_reaction_kj_per_mol": -12, "log10_k": 2.2}
{"reaction": "C=CSC(Br)CC = C=CSC(Br)C=C + [H][H]", "type": "reverse of the hydrogenation of the C=C bond", "reaction_enthalpy_kj_per_mol": 134, "gibbs_energy_of_reaction_kj_per_mol": 97, "log10_k": -17.0}
{"reaction": "C=CC(Br)SCC = C=CSC(Br)C=C + [H][H]", "type": "reverse of the hydrogenation of the C=C bond", "reaction_enthalpy_kj_per_mol": 131, "gibbs_energy_of_reaction_kj_per_mol": 95, "log10_k": -16.6}
{"reaction": "C=CSC(Cl)(Br)C=C + Cl = C=CSC(Br)C=C + ClCl", "type": "reverse of the chlorination of a saturated carbon", "reaction_enthalpy_kj_per_mol": 102, "gibbs_energy_of_reaction_kj_per_mol": 99, "log10_k": -17.3}
{"reaction": "C=CC(Br)SC(C)Cl = C=CSC(Br)C=C + Cl", "type": "reverse of the addition of hydrogen chloride to the C=C bond", "reaction_enthalpy_kj_per_mol": 71, "gibbs_energy_of_reaction_kj_per_mol": 25, "log10_k": -4.5}
{"reaction": "C=CSC(Br)C1CC=CCC1 = C=CSC(Br)C=C + C=CC=C", "type": "reverse of the Diels-Alder reaction with 1,3-butadiene", "reaction_enthalpy_kj_per_mol": 172, "gibbs_energy_of_reaction_kj_per_mol": 110, "log10_k": -19.2}
{"reaction": "C=CC(Br)SC(Br)CBr = C=CSC(Br)C=C + BrBr", "type": "reverse of the addition of bromine to the C=C bond", "reaction_enthalpy_kj_per_mol": 113, "gibbs_energy_of_reaction_kj_per_mol": 63, "log10_k": -11.1}
{"reaction": "C=CC(Br)SC(C)Br = C=CSC(Br)C=C + Br", "type": "reverse of the addition of hydrogen bromide to the C=C bond", "reaction_enthalpy_kj_per_mol": 79, "gibbs_energy_of_reaction_kj_per_mol": 32, "log10_k": -5.6}